Reaction enthalpies from bond strengths (calculated, gas phase, 298.15 K, bond dissociation enthalpies in kJ/mol, ±2 kJ/mol)

Oc1ccnc(S)c1 + Cl → Sc1cc(Cl)ccn1 + O
Broken: C-O in Oc1ccnc(S)c1 472, Cl-H in Cl 431
Formed: C-Cl in Sc1cc(Cl)ccn1 402, O-H in O 496
ΔH = 903 - 898 = 5 kJ/mol